**Bonds broken and formed, calculated (gas phase, 298.15 K, bond dissociation enthalpies in kcal/mol, ±0.5 kcal/mol)**

CC(=O)OOCCC#N + chloromethane (CCl) -> COOC(C)=O + N#CCCCl; broken O-C in CC(=O)OOCCC#N 77.3, C-Cl in chloromethane (CCl) 83.6; formed O-C in COOC(C)=O 73.9, C-Cl in N#CCCCl 84.0; ΔH 160.9 - 157.9 = 3.0 kcal/mol

CC(=O)OOCCC(=O)O + hydrogen chloride (Cl) -> CC(=O)OOCC(Cl)C(=O)O + hydrogen ([H][H]); broken C-H in CC(=O)OOCCC(=O)O 95.8, Cl-H in hydrogen chloride (Cl) 103.0; formed C-Cl in CC(=O)OOCC(Cl)C(=O)O 75.6, H-H in hydrogen ([H][H]) 104.1; ΔH 198.8 - 179.7 = 19.1 kcal/mol